Calculated bonds broken and formed (gas phase, 298.15 K, bond dissociation enthalpies in kJ/mol, ±2 kJ/mol)

COC(=O)c1nnon1 + C (methane) -> Cc1nnon1 + COC=O (methyl formate): ΔH -10.4 kJ/mol
  broken: C-C in COC(=O)c1nnon1 460.9, C-H in C (methane) 438.0
  formed: C-C in Cc1nnon1 493.4, C-H in COC=O (methyl formate) 415.9

COC(=O)n1cncn1 + ClCl (chlorine) -> Cl (hydrogen chloride) + O=C(OCCl)n1cncn1: ΔH -112.3 kJ/mol
  broken: H-C in COC(=O)n1cncn1 420.6, Cl-Cl in ClCl (chlorine) 242.0
  formed: H-Cl in Cl (hydrogen chloride) 431.1, C-Cl in O=C(OCCl)n1cncn1 343.8